One bond to hydrogen stretched or pressed, calculated positions (Å) and forces (kcal/mol/Å, ±0.2). Atoms in the order of the SMILES, hydrogens last

molecule                                    bond     relaxed length (Å)  length (Å)  force on H, away from its neighbour (kcal/mol/Å)  energy above the relaxed shape (kcal/mol)
CP(C)COCC(F)F                               C6–H19   1.095               1.206       -58.7                                             3.6
C=CCOC(=O)CCCl                              C2–H12   1.083               0.997       88.9                                              3.5
[SiH3]C1=CCCC1                              C4–H12   1.093               1.421       -97.1                                             21.8
N#C[C@](O)(CCF)C1CC1                        C6–H15   1.086               1.195       -61.6                                             3.7
C=C[C@H](N)C(=O)NCO                         C1–H11   1.082               1.190       -64.1                                             3.9
CN(C)[C@H](O)CC(=O)Cc1ccc([N+](=O)[O-])cc1  C17–H33  1.078               1.185       -65.7                                             3.9
C=C[C@H](S/C=C\NC(C)=O)P(C)C                C6–H19   1.081               0.951       155.9                                             8.9
N[C@H]1C=N1                                 C2–H7    1.081               0.951       153.3                                             8.7

CP(C)COCC(F)F

C1: at (1.268, 0.030, -2.142); force (-0.3, -0.1, -0.4)
P2: at (0.002, -1.253, -1.802); force (0.0, 0.4, 0.1)
C3: at (-1.519, -0.246, -2.003); force (0.3, 0.5, -0.8)
C4: at (0.096, -1.282, 0.038); force (0.6, -0.9, -0.8)
O5: at (0.012, 0.013, 0.606); force (-1.2, -0.6, 5.1)
C6: at (0.069, -0.024, 2.008); force (-41.6, -24.2, 15.8)
C7: at (0.057, 1.400, 2.497); force (-3.3, -1.7, 2.2)
F8: at (1.222, 2.014, 2.186); force (0.6, -0.4, -0.2)
F9: at (-0.051, 1.394, 3.853); force (0.5, 0.5, -0.9)
H10: at (1.210, 0.309, -3.194); force (0.1, -0.1, 0.3)
H11: at (1.121, 0.914, -1.524); force (0.0, 0.3, 0.0)
H12: at (2.261, -0.376, -1.958); force (0.2, -0.1, 0.1)
H13: at (-2.386, -0.826, -1.691); force (-0.3, -0.1, 0.2)
H14: at (-1.641, -0.005, -3.059); force (0.0, -0.1, 0.6)
H15: at (-1.474, 0.677, -1.426); force (0.0, -0.4, -0.2)
H16: at (-0.718, -1.916, 0.412); force (-0.1, 0.4, 0.2)
H17: at (1.042, -1.758, 0.324); force (-0.2, 0.0, 0.0)
H18: at (0.984, -0.507, 2.364); force (-1.8, -1.7, 0.7)
H19: at (-0.883, -0.601, 2.471); force (46.6, 28.2, -21.8)
H20: at (-0.759, 1.989, 2.083); force (-0.2, 0.2, -0.3)

C=CCOC(=O)CCCl

C1: at (-1.312, -3.276, -0.421); force (-1.4, -0.4, 1.4)
C2: at (-0.421, -2.303, -0.244); force (-58.2, -17.1, 59.4)
C3: at (-0.366, -1.481, 0.999); force (-1.8, -1.0, 1.8)
O4: at (-0.628, -0.086, 0.726); force (-0.1, 0.5, -0.2)
C5: at (0.405, 0.607, 0.232); force (0.6, -0.5, -0.1)
O6: at (1.492, 0.133, 0.007); force (-0.6, 0.1, 0.0)
C7: at (0.031, 2.046, -0.002); force (0.0, 0.2, 0.1)
C8: at (1.205, 2.825, -0.552); force (0.2, -0.4, -0.5)
Cl9: at (0.740, 4.530, -0.799); force (0.0, 0.0, 0.0)
H10: at (-2.054, -3.500, 0.334); force (-0.3, -0.2, -0.1)
H11: at (-1.321, -3.878, -1.318); force (0.2, 0.3, 0.0)
H12: at (0.262, -2.103, -0.942); force (60.9, 17.8, -62.3)
H13: at (0.608, -1.558, 1.477); force (0.3, 0.0, 0.0)
H14: at (-1.146, -1.777, 1.694); force (0.5, 0.4, 0.0)
H15: at (-0.315, 2.475, 0.938); force (0.0, 0.0, -0.1)
H16: at (-0.813, 2.079, -0.690); force (-0.2, 0.0, 0.1)
H17: at (2.047, 2.814, 0.131); force (0.0, 0.2, 0.1)
H18: at (1.528, 2.436, -1.511); force (-0.1, 0.2, 0.3)

[SiH3]C1=CCCC1

Si1: at (-2.349, -0.398, 0.666); force (-0.4, 0.5, 0.6)
C2: at (-0.613, -0.081, 0.112); force (1.1, -1.0, 2.3)
C3: at (-0.273, 0.693, -0.929); force (4.6, -2.2, -7.3)
C4: at (1.211, 0.721, -1.177); force (13.4, -45.0, -57.7)
C5: at (1.780, 0.130, 0.124); force (0.3, -5.4, -5.7)
C6: at (0.631, -0.702, 0.721); force (0.1, 0.1, -1.3)
H7: at (-2.660, -1.842, 0.612); force (0.2, -0.1, -0.1)
H8: at (-2.542, 0.047, 2.063); force (0.1, -0.2, -0.3)
H9: at (-3.282, 0.334, -0.212); force (-0.1, 0.1, 0.0)
H10: at (-0.982, 1.216, -1.558); force (0.7, 0.1, -0.3)
H11: at (1.588, 1.722, -1.386); force (2.0, -4.8, -6.7)
H12: at (1.528, -0.082, -2.306); force (-21.8, 55.5, 76.6)
H13: at (2.023, 0.943, 0.807); force (-0.3, 1.7, -0.6)
H14: at (2.686, -0.452, -0.036); force (-0.1, 0.4, 0.6)
H15: at (0.627, -0.680, 1.811); force (-0.1, 0.3, 0.3)
H16: at (0.698, -1.753, 0.427); force (0.2, -0.1, -0.4)

N#C[C@](O)(CCF)C1CC1

N1: at (1.339, 0.757, 2.155); force (0.1, 0.0, 0.1)
C2: at (0.904, 0.512, 1.112); force (-0.2, 0.0, 0.0)
C3: at (0.346, 0.172, -0.224); force (0.6, 0.1, -0.1)
O4: at (1.358, 0.329, -1.206); force (0.0, -0.1, 0.0)
C5: at (-0.763, 1.158, -0.576); force (0.7, 0.3, -2.7)
C6: at (-0.274, 2.585, -0.689); force (34.3, 7.3, -42.4)
F7: at (-1.366, 3.401, -0.946); force (2.6, -1.5, -0.3)
C8: at (-0.173, -1.247, -0.217); force (-0.4, -0.1, 0.0)
C9: at (0.559, -2.332, 0.525); force (0.1, -0.5, -0.4)
C10: at (-0.786, -1.862, 1.004); force (-0.4, -0.1, -0.1)
H11: at (1.980, -0.397, -1.104); force (0.2, -0.3, 0.1)
H12: at (-1.191, 0.844, -1.529); force (0.1, 0.0, 0.5)
H13: at (-1.541, 1.099, 0.185); force (0.2, 0.4, 0.0)
H14: at (0.183, 2.925, 0.241); force (1.3, 0.5, -1.9)
H15: at (0.505, 2.712, -1.586); force (-39.6, -6.8, 46.7)
H16: at (-0.605, -1.515, -1.172); force (0.1, 0.1, 0.2)
H17: at (1.411, -2.047, 1.124); force (0.1, -0.1, 0.0)
H18: at (0.627, -3.300, 0.053); force (0.0, 0.4, 0.2)
H19: at (-1.638, -2.507, 0.858); force (0.4, 0.4, 0.1)
H20: at (-0.802, -1.274, 1.910); force (0.0, 0.0, 0.0)

C=C[C@H](N)C(=O)NCO

C1: at (-2.651, -0.051, 1.634); force (-22.8, -46.1, -27.3)
C2: at (-1.635, 0.630, 1.111); force (-1.5, -3.7, -2.1)
C3: at (-0.961, 0.293, -0.195); force (-0.2, -0.4, -0.7)
N4: at (-1.296, -0.992, -0.791); force (0.5, 0.9, -0.9)
C5: at (0.552, 0.457, -0.036); force (0.1, -0.9, -0.2)
O6: at (1.030, 1.413, 0.558); force (0.2, 0.8, 0.5)
N7: at (1.311, -0.493, -0.617); force (-1.2, -0.7, -0.7)
C8: at (2.744, -0.317, -0.629); force (0.5, 0.0, 0.5)
O9: at (3.149, 0.815, -1.351); force (0.0, 0.2, 0.1)
H10: at (-3.089, 0.245, 2.574); force (-1.3, -1.7, -0.1)
H11: at (-3.125, -0.999, 1.092); force (25.4, 51.0, 29.3)
H12: at (-1.225, 1.491, 1.621); force (-0.3, 0.4, 0.8)
H13: at (-1.230, 1.068, -0.919); force (-0.1, 0.0, 0.0)
H14: at (-2.202, -0.950, -1.236); force (0.2, 0.0, 0.2)
H15: at (-1.352, -1.704, -0.074); force (0.0, -0.3, 0.3)
H16: at (0.840, -1.130, -1.240); force (0.4, 0.6, 0.6)
H17: at (3.191, -1.183, -1.107); force (-0.1, 0.0, -0.1)
H18: at (3.080, -0.253, 0.406); force (0.1, 0.1, -0.2)
H19: at (2.824, 1.572, -0.852); force (0.1, -0.1, -0.1)

CN(C)[C@H](O)CC(=O)Cc1ccc([N+](=O)[O-])cc1

C1: at (2.281, 1.518, 1.491); force (-0.2, 0.0, -0.4)
N2: at (2.904, 0.204, 1.471); force (0.0, -0.4, 0.4)
C3: at (3.155, -0.280, 2.816); force (0.0, 0.2, 0.0)
C4: at (2.209, -0.764, 0.655); force (-0.3, 0.0, -0.6)
O5: at (2.358, -0.428, -0.712); force (0.9, 0.1, 0.1)
C6: at (0.702, -0.884, 0.901); force (0.2, 0.6, 0.5)
C7: at (0.149, -2.081, 0.163); force (0.5, -0.8, 0.1)
O8: at (0.163, -3.181, 0.672); force (-0.2, 0.5, -0.4)
C9: at (-0.359, -1.884, -1.259); force (-0.7, -0.8, 0.6)
C10: at (-1.356, -0.765, -1.375); force (-0.4, 0.9, -0.4)
C11: at (-0.970, 0.492, -1.844); force (1.3, -0.1, -0.4)
C12: at (-1.883, 1.534, -1.921); force (0.3, 0.3, 0.0)
C13: at (-3.188, 1.300, -1.520); force (-3.0, 0.3, 0.5)
N14: at (-4.160, 2.398, -1.597); force (-0.3, 0.0, 0.2)
O15: at (-3.761, 3.482, -1.998); force (0.0, -0.3, 0.0)
O16: at (-5.309, 2.162, -1.253); force (-0.2, 1.0, -0.2)
C17: at (-3.608, 0.066, -1.050); force (-57.8, -8.6, 17.4)
C18: at (-2.680, -0.963, -0.980); force (-1.7, -1.9, 0.9)
H19: at (2.042, 1.825, 0.476); force (0.0, 0.1, 0.0)
H20: at (1.363, 1.542, 2.094); force (0.0, 0.1, 0.2)
H21: at (2.982, 2.235, 1.914); force (0.0, 0.0, 0.0)
H22: at (2.239, -0.381, 3.415); force (0.0, 0.0, -0.1)
H23: at (3.650, -1.248, 2.775); force (0.1, -0.1, 0.0)
H24: at (3.811, 0.422, 3.328); force (0.1, 0.0, 0.0)
H25: at (2.672, -1.734, 0.863); force (0.0, 0.0, 0.1)
H26: at (3.293, -0.238, -0.837); force (-0.7, -0.1, 0.1)
H27: at (0.532, -1.047, 1.965); force (-0.1, -0.1, 0.1)
H28: at (0.216, 0.037, 0.587); force (0.0, 0.0, -0.1)
H29: at (-0.791, -2.832, -1.576); force (0.3, 0.4, -0.1)
H30: at (0.513, -1.664, -1.874); force (0.2, 0.1, -0.2)
H31: at (0.058, 0.651, -2.144); force (-0.6, 0.0, 0.2)
H32: at (-1.602, 2.511, -2.284); force (-0.2, -0.6, 0.2)
H33: at (-4.736, -0.084, -0.719); force (62.4, 8.8, -18.5)
H34: at (-2.988, -1.935, -0.615); force (0.3, 0.4, -0.2)

C=C[C@H](S/C=C\NC(C)=O)P(C)C

C1: at (-0.035, 1.002, -2.256); force (-0.5, 0.6, -1.1)
C2: at (0.216, 0.763, -0.969); force (0.0, -0.1, 1.1)
C3: at (1.221, -0.224, -0.484); force (0.1, -0.5, -0.5)
S4: at (0.439, -1.515, 0.559); force (0.6, -0.2, -0.4)
C5: at (-0.229, -0.557, 1.874); force (-0.1, -0.8, -1.6)
C6: at (-1.540, -0.286, 1.951); force (57.9, -74.9, -116.5)
N7: at (-2.465, -0.654, 0.994); force (1.5, -2.0, -3.6)
C8: at (-3.800, -0.341, 1.096); force (0.1, -0.4, -0.4)
C9: at (-4.647, -0.783, -0.068); force (-0.1, 0.6, -0.7)
O10: at (-4.254, 0.261, 2.047); force (0.5, 0.3, 0.6)
P11: at (2.612, 0.593, 0.447); force (0.1, 0.3, 0.1)
C12: at (3.795, -0.809, 0.470); force (-0.9, -0.5, 0.3)
C13: at (3.338, 1.555, -0.940); force (-0.3, 0.3, 0.0)
H14: at (-0.770, 1.736, -2.556); force (0.6, -0.5, 0.2)
H15: at (0.489, 0.470, -3.041); force (-0.2, 0.0, 0.2)
H16: at (-0.318, 1.312, -0.200); force (0.1, 0.0, -0.1)
H17: at (1.634, -0.788, -1.328); force (-0.2, 0.2, 0.4)
H18: at (0.430, -0.224, 2.661); force (0.1, 0.2, 0.2)
H19: at (-1.915, 0.186, 2.686); force (-59.9, 77.6, 121.2)
H20: at (-2.121, -1.150, 0.187); force (-0.5, 0.3, 0.4)
H21: at (-4.949, 0.100, -0.630); force (0.2, -0.5, 0.4)
H22: at (-4.129, -1.467, -0.736); force (0.0, -0.1, 0.0)
H23: at (-5.546, -1.256, 0.318); force (0.0, 0.0, 0.1)
H24: at (3.422, -1.594, 1.125); force (0.2, 0.4, -0.3)
H25: at (3.954, -1.222, -0.528); force (0.1, -0.1, -0.3)
H26: at (4.747, -0.457, 0.862); force (0.6, 0.2, 0.2)
H27: at (3.509, 0.932, -1.820); force (0.0, 0.1, -0.1)
H28: at (4.289, 1.976, -0.615); force (0.0, -0.1, 0.0)
H29: at (2.676, 2.376, -1.210); force (0.2, -0.3, 0.1)

N[C@H]1C=N1

N1: at (-0.583, -0.800, 0.774); force (0.5, 1.9, 2.2)
C2: at (-0.096, -0.219, -0.426); force (36.5, 73.4, 123.5)
C3: at (0.273, 1.164, -0.507); force (2.4, 1.0, 0.6)
N4: at (1.304, 0.435, -0.474); force (-0.5, 1.8, 0.0)
H5: at (-0.267, -1.754, 0.874); force (0.2, -0.4, 0.2)
H6: at (-0.282, -0.279, 1.585); force (-0.3, -0.6, 0.3)
H7: at (-0.345, -0.699, -1.208); force (-38.9, -76.8, -126.8)
H8: at (0.029, 2.217, -0.513); force (0.1, -0.3, 0.1)